## Computed conformers (isolated molecules, atoms numbered as in the SMILES, hydrogens last, from a machine-learned potential, ±0.004 eV)

### CC(C)[C@H]1C[C@@H](Br)CCC1=O

conformer,shape,ΔE (eV)
1,C1-C2-C4-C5 -53°,0.000
2,C1-C2-C4-C5 168°,0.005
3,C1-C2-C4-C5 -54°,0.130
4,C1-C2-C4-C5 -69°,0.181
5,C1-C2-C4-C5 60°,0.218

### CS[C@H]1C[C@H](/C=N\O)CCC[C@H]1O

conformer,shape,ΔE (eV)
1,C1-S2-C3-C4 174°; C4-C5-C6-N7 78°; C6-N7-O8-H22 179°; C11-C12-O13-H30 174°,0.000
2,C1-S2-C3-C4 171°; C4-C5-C6-N7 71°; C6-N7-O8-H22 178°; C11-C12-O13-H30 166°,0.034
3,C1-S2-C3-C4 77°; C4-C5-C6-N7 78°; C6-N7-O8-H22 176°; C11-C12-O13-H30 88°,0.044
4,C1-S2-C3-C4 161°; C4-C5-C6-N7 -72°; C6-N7-O8-H22 180°; C11-C12-O13-H30 -173°,0.084
5,C1-S2-C3-C4 153°; C4-C5-C6-N7 155°; C6-N7-O8-H22 -178°; C11-C12-O13-H30 -47°,0.098

### CS[C@H]1C[C@@H](/C=N/O)CCC[C@H]1O

conformer,shape,ΔE (eV)
1,C1-S2-C3-C4 171°; C4-C5-C6-N7 -121°; C6-N7-O8-H22 -180°; C11-C12-O13-H30 166°,0.000
2,C1-S2-C3-C4 173°; C4-C5-C6-N7 -111°; C6-N7-O8-H22 -180°; C11-C12-O13-H30 174°,0.013
3,C1-S2-C3-C4 138°; C4-C5-C6-N7 -120°; C6-N7-O8-H22 180°; C11-C12-O13-H30 70°,0.054

### CS[C@H]1NC(=O)[C@H]1C(C)=O

conformer,shape,ΔE (eV)
1,C1-S2-C3-N4 172°; C5-C7-C8-C9 -2°,0.000
2,C1-S2-C3-N4 -55°; C5-C7-C8-C9 -27°,0.080
3,C1-S2-C3-N4 69°; C5-C7-C8-C9 7°,0.103